Conformers (calculated, gas phase, atoms numbered as in the SMILES, hydrogens last, ±0.4 kJ/mol):

O=C(O)C[C@@H]1C=C[C@H]([C@H]2CO2)C=C1

conformer: shape, relative energy (kJ/mol)
1: O1-C2-O3-H14 -1°; O1-C2-C4-C5 -14°; C2-C4-C5-C6 -66°; C7-C8-C9-C10 91°, 0.0
2: O1-C2-O3-H14 1°; O1-C2-C4-C5 13°; C2-C4-C5-C6 -169°; C7-C8-C9-C10 91°, 0.4
3: O1-C2-O3-H14 1°; O1-C2-C4-C5 12°; C2-C4-C5-C6 -170°; C7-C8-C9-C10 -30°, 1.8
4: O1-C2-O3-H14 1°; O1-C2-C4-C5 -72°; C2-C4-C5-C6 72°; C7-C8-C9-C10 95°, 4.4
5: O1-C2-O3-H14 1°; O1-C2-C4-C5 -78°; C2-C4-C5-C6 67°; C7-C8-C9-C10 -28°, 4.5

O=C(O)C[C@@H]1C=C[C@@H]([C@H]2CO2)C=C1

1: O1-C2-O3-H14 -1°; O1-C2-C4-C5 -15°; C2-C4-C5-C6 -67°; C7-C8-C9-C10 -145°, 0.0
2: O1-C2-O3-H14 -1°; O1-C2-C4-C5 -14°; C2-C4-C5-C6 -66°; C7-C8-C9-C10 96°, 1.2
3: O1-C2-O3-H14 1°; O1-C2-C4-C5 14°; C2-C4-C5-C6 -169°; C7-C8-C9-C10 97°, 1.4
4: O1-C2-O3-H14 0°; O1-C2-C4-C5 -124°; C2-C4-C5-C6 -176°; C7-C8-C9-C10 -143°, 3.6
5: O1-C2-O3-H14 1°; O1-C2-C4-C5 -87°; C2-C4-C5-C6 62°; C7-C8-C9-C10 -143°, 7.4